Acidities (calculated, isolated molecules, 298.15 K, machine-learned potential, ±0.6 kcal/mol)

**CSc1cc(N)cc(OC(C)(C=NO)S(N)(=O)=O)c1N(C)CN**

| ion formed | atom | deprotonation enthalpy (kcal/mol) |
| --- | --- | --- |
| CSc1cc(N)cc(OC(C)(C=N[O-])S(N)(=O)=O)c1N(C)CN | O | 332.3 |
| CSc1cc(N)cc(OC(C)(C=NO)S([NH-])(=O)=O)c1N(C)CN | N | 333.5 |
| CSc1cc([NH-])cc(OC(C)(C=NO)S(N)(=O)=O)c1N(C)CN | N | 353.3 |

**CSc1cc(NO)cc(C(=O)Nc2cocn2)c1**

| ion formed | atom | deprotonation enthalpy (kcal/mol) |
| --- | --- | --- |
| CSc1cc(NO)cc(C(=O)[N-]c2cocn2)c1 | N | 338.6 |
| CSc1cc([N-]O)cc(C(=O)Nc2cocn2)c1 | N | 343.7 |
| CSc1cc(N[O-])cc(C(=O)Nc2cocn2)c1 | O | 348.2 |

**CSc1cc(NO)cc2ccc(N(C)CCl)cc12**

| ion formed | atom | deprotonation enthalpy (kcal/mol) |
| --- | --- | --- |
| CSc1cc([N-]O)cc2ccc(N(C)CCl)cc12 | N | 345.4 |
| CSc1cc(N[O-])cc2ccc(N(C)CCl)cc12 | O | 350.4 |

**CSc1cc(S)cc(C(C)C)c1SC**

| ion formed | atom | deprotonation enthalpy (kcal/mol) |
| --- | --- | --- |
| CSc1cc([S-])cc(C(C)C)c1SC | S | 332.7 |

**CSc1cc2ccc(NC(C)=O)c(C)c2cn1**

| ion formed | atom | deprotonation enthalpy (kcal/mol) |
| --- | --- | --- |
| CSc1cc2ccc([N-]C(C)=O)c(C)c2cn1 | N | 339.8 |
| [CH2-]C(=O)Nc1ccc2cc(SC)ncc2c1C | C | 360.3 |

**CSc1cc2nc(CO)ccc2cn1**

| ion formed | atom | deprotonation enthalpy (kcal/mol) |
| --- | --- | --- |
| CSc1cc2nc(C[O-])ccc2cn1 | O | 363.4 |

**CSc1cc[nH]c1**

| ion formed | atom | deprotonation enthalpy (kcal/mol) |
| --- | --- | --- |
| CSc1cc[n-]c1 | N | 350.5 |

**CSc1ccc(C(=O)Nc2cccnc2)c2cc(S)c(NN)cc12**

| ion formed | atom | deprotonation enthalpy (kcal/mol) |
| --- | --- | --- |
| CSc1ccc(C(=O)Nc2cccnc2)c2cc([S-])c(NN)cc12 | S | 319.4 |
| CSc1ccc(C(=O)[N-]c2cccnc2)c2cc(S)c(NN)cc12 | N | 333.7 |
| CSc1ccc(C(=O)Nc2cccnc2)c2cc(S)c([N-]N)cc12 | N | 337.3 |